Effects of one substituent (calculated, isolated molecules, 298.15 K, machine-learned potential, ±2 kJ/mol)

Bond dissociation enthalpy:

| substituent | molecule | product | bond dissociation enthalpy (kJ/mol) |
| --- | --- | --- | --- |
| carbamoyl | NC(=O)c1cccc(OCC2CC2)c1 | NC(=O)c1[c]ccc(OCC2CC2)c1 + [H] | 467.8 |
| dimethylamino | CN(C)c1cccc(OCC2CC2)c1 | CN(C)c1[c]ccc(OCC2CC2)c1 + [H] | 469.0 |
| tert-butyl | CC(C)(C)c1cccc(OCC2CC2)c1 | CC(C)(C)c1[c]ccc(OCC2CC2)c1 + [H] | 470.0 |
| acetyl | CC(=O)c1cccc(OCC2CC2)c1 | CC(=O)c1[c]ccc(OCC2CC2)c1 + [H] | 472.2 |
| isopropyl | CC(C)c1cccc(OCC2CC2)c1 | CC(C)c1[c]ccc(OCC2CC2)c1 + [H] | 472.7 |
| cyclopropyl | c1cc(OCC2CC2)cc(C2CC2)c1 | [c]1ccc(OCC2CC2)cc1C1CC1 + [H] | 473.0 |
| vinyl | C=Cc1cccc(OCC2CC2)c1 | C=Cc1[c]ccc(OCC2CC2)c1 + [H] | 473.9 |
| methyl | Cc1cccc(OCC2CC2)c1 | Cc1[c]ccc(OCC2CC2)c1 + [H] | 474.8 |
| phenyl | c1ccc(-c2cccc(OCC3CC3)c2)cc1 | [c]1ccc(OCC2CC2)cc1-c1ccccc1 + [H] | 474.8 |
| ethyl | CCc1cccc(OCC2CC2)c1 | CCc1[c]ccc(OCC2CC2)c1 + [H] | 474.9 |
| methylthio | CSc1cccc(OCC2CC2)c1 | CSc1[c]ccc(OCC2CC2)c1 + [H] | 475.0 |
| aminomethyl | NCc1cccc(OCC2CC2)c1 | NCc1[c]ccc(OCC2CC2)c1 + [H] | 475.0 |
| benzyl | c1ccc(Cc2cccc(OCC3CC3)c2)cc1 | [c]1ccc(OCC2CC2)cc1Cc1ccccc1 + [H] | 475.2 |
| methoxy | COc1cccc(OCC2CC2)c1 | COc1[c]ccc(OCC2CC2)c1 + [H] | 475.4 |
| H | c1ccc(OCC2CC2)cc1 | [c]1ccc(OCC2CC2)cc1 + [H] | 475.4 |
| hydroxymethyl | OCc1cccc(OCC2CC2)c1 | OCc1[c]ccc(OCC2CC2)c1 + [H] | 475.8 |
| mercapto | Sc1cccc(OCC2CC2)c1 | Sc1[c]ccc(OCC2CC2)c1 + [H] | 476.4 |
| acetamido | CC(=O)Nc1cccc(OCC2CC2)c1 | CC(=O)Nc1[c]ccc(OCC2CC2)c1 + [H] | 477.1 |
| amino | Nc1cccc(OCC2CC2)c1 | Nc1[c]ccc(OCC2CC2)c1 + [H] | 477.6 |
| hydroxy | Oc1cccc(OCC2CC2)c1 | Oc1[c]ccc(OCC2CC2)c1 + [H] | 478.3 |
| formyl | O=Cc1cccc(OCC2CC2)c1 | O=Cc1[c]ccc(OCC2CC2)c1 + [H] | 478.6 |
| acetoxy | CC(=O)Oc1cccc(OCC2CC2)c1 | CC(=O)Oc1[c]ccc(OCC2CC2)c1 + [H] | 479.5 |
| methoxycarbonyl | COC(=O)c1cccc(OCC2CC2)c1 | COC(=O)c1[c]ccc(OCC2CC2)c1 + [H] | 479.6 |
| carboxy | O=C(O)c1cccc(OCC2CC2)c1 | O=C(O)c1[c]ccc(OCC2CC2)c1 + [H] | 480.2 |
| ethynyl | C#Cc1cccc(OCC2CC2)c1 | C#Cc1[c]ccc(OCC2CC2)c1 + [H] | 480.7 |
| bromo | Brc1cccc(OCC2CC2)c1 | Brc1[c]ccc(OCC2CC2)c1 + [H] | 481.3 |
| trifluoromethyl | FC(F)(F)c1cccc(OCC2CC2)c1 | FC(F)(F)c1[c]ccc(OCC2CC2)c1 + [H] | 481.6 |
| methylsulfonyl | CS(=O)(=O)c1cccc(OCC2CC2)c1 | CS(=O)(=O)c1[c]ccc(OCC2CC2)c1 + [H] | 482.7 |
| chloro | Clc1cccc(OCC2CC2)c1 | Clc1[c]ccc(OCC2CC2)c1 + [H] | 483.0 |
| cyano | N#Cc1cccc(OCC2CC2)c1 | N#Cc1[c]ccc(OCC2CC2)c1 + [H] | 483.1 |
| fluoro | Fc1cccc(OCC2CC2)c1 | Fc1[c]ccc(OCC2CC2)c1 + [H] | 486.0 |
| nitro | O=[N+]([O-])c1cccc(OCC2CC2)c1 | O=[N+]([O-])c1[c]ccc(OCC2CC2)c1 + [H] | 487.0 |

| substituent | molecule | product | bond dissociation enthalpy (kJ/mol) |
| --- | --- | --- | --- |
| carboxy | COc1ccc(CC(=O)C(=O)O)cc1 | COc1ccc([CH]C(=O)C(=O)O)cc1 + [H] | 329.8 |
| H | COc1ccc(CC=O)cc1 | COc1ccc([CH]C=O)cc1 + [H] | 339.1 |
| fluoromethyl | COc1ccc(CC(=O)CF)cc1 | COc1ccc([CH]C(=O)CF)cc1 + [H] | 339.7 |
| vinyl | C=CC(=O)Cc1ccc(OC)cc1 | C=CC(=O)[CH]c1ccc(OC)cc1 + [H] | 339.7 |
| chloro | COc1ccc(CC(=O)Cl)cc1 | COc1ccc([CH]C(=O)Cl)cc1 + [H] | 340.6 |
| hydroxymethyl | COc1ccc(CC(=O)CO)cc1 | COc1ccc([CH]C(=O)CO)cc1 + [H] | 341.0 |
| oxiranyl | COc1ccc(CC(=O)C2CO2)cc1 | COc1ccc([CH]C(=O)C2CO2)cc1 + [H] | 341.0 |
| cyclopropyl | COc1ccc(CC(=O)C2CC2)cc1 | COc1ccc([CH]C(=O)C2CC2)cc1 + [H] | 343.4 |
| hydroxy | COc1ccc(CC(=O)O)cc1 | COc1ccc([CH]C(=O)O)cc1 + [H] | 344.3 |
| methoxy | COC(=O)Cc1ccc(OC)cc1 | COC(=O)[CH]c1ccc(OC)cc1 + [H] | 345.9 |
| amino | COc1ccc(CC(N)=O)cc1 | COc1ccc([CH]C(N)=O)cc1 + [H] | 355.2 |

Deprotonation enthalpy:

| substituent | molecule | product | deprotonation enthalpy (kJ/mol) |
| --- | --- | --- | --- |
| azidocarbonyl | CNC(=O)CC(=O)N=[N+]=[N-] | CNC(=O)[CH-]C(=O)N=[N+]=[N-] | 1394.2 |
| peroxycarboxy | CNC(=O)CC(=O)OO | CNC(=O)[CH-]C(=O)OO | 1401.5 |
| formyl | CNC(=O)CC=O | CNC(=O)[CH-]C=O | 1416.7 |
| 4-nitrophenyl | CNC(=O)Cc1ccc([N+](=O)[O-])cc1 | CNC(=O)[CH-]c1ccc([N+](=O)[O-])cc1 | 1417.0 |
| acetyl | CNC(=O)CC(C)=O | CNC(=O)[CH-]C(C)=O | 1429.5 |
| phosphono | CNC(=O)CP(=O)(O)O | CNC(=O)[CH-]P(=O)(O)O | 1440.6 |
| methylsulfonyl | CNC(=O)CS(C)(=O)=O | CNC(=O)[CH-]S(C)(=O)=O | 1441.0 |
| methoxycarbonyl | CNC(=O)CC(=O)OC | CNC(=O)[CH-]C(=O)OC | 1448.5 |
| 4-pyridyl | CNC(=O)Cc1ccncc1 | CNC(=O)[CH-]c1ccncc1 | 1462.3 |
| carbamoyl | CNC(=O)CC(N)=O | CNC(=O)[CH-]C(N)=O | 1463.9 |
| dimethoxyphosphoryl | CNC(=O)CP(=O)(OC)OC | CNC(=O)[CH-]P(=O)(OC)OC | 1467.1 |
| nitroamino | CNC(=O)CN[N+](=O)[O-] | CNC(=O)[CH-]N[N+](=O)[O-] | 1478.6 |
| carboxymethyl | CNC(=O)CCC(=O)O | CNC(=O)[CH-]CC(=O)O | 1478.8 |
| methylsulfinyl | CNC(=O)CS(C)=O | CNC(=O)[CH-]S(C)=O | 1481.6 |
| dimethylphosphoryl | CNC(=O)CP(C)(C)=O | CNC(=O)[CH-]P(C)(C)=O | 1488.0 |
| dihydroxyboryl | CNC(=O)CB(O)O | CNC(=O)[CH-]B(O)O | 1489.6 |
| trifluoromethyl | CNC(=O)CC(F)(F)F | CNC(=O)[CH-]C(F)(F)F | 1493.4 |
| 4-fluorophenyl | CNC(=O)Cc1ccc(F)cc1 | CNC(=O)[CH-]c1ccc(F)cc1 | 1493.4 |
| 2-thienyl | CNC(=O)Cc1cccs1 | CNC(=O)[CH-]c1cccs1 | 1498.4 |
| diazomethyl | CNC(=O)CC=[N+]=[N-] | CNC(=O)[CH-]C=[N+]=[N-] | 1509.1 |
| silyl | CNC(=O)C[SiH3] | CNC(=O)[CH-][SiH3] | 1512.3 |
| 4-methoxyphenyl | CNC(=O)Cc1ccc(OC)cc1 | CNC(=O)[CH-]c1ccc(OC)cc1 | 1515.8 |
| cyanomethyl | CNC(=O)CCC#N | CNC(=O)[CH-]CC#N | 1520.2 |
| mercapto | CNC(=O)CS | CNC(=O)[CH-]S | 1521.1 |
| 4-aminophenyl | CNC(=O)Cc1ccc(N)cc1 | CNC(=O)[CH-]c1ccc(N)cc1 | 1522.9 |
| methylthio | CNC(=O)CSC | CNC(=O)[CH-]SC | 1525.0 |
| trifluoromethoxy | CNC(=O)COC(F)(F)F | CNC(=O)[CH-]OC(F)(F)F | 1530.3 |
| nitrosooxy | CNC(=O)CON=O | CNC(=O)[CH-]ON=O | 1533.4 |
| bromo | CNC(=O)CBr | CNC(=O)[CH-]Br | 1536.6 |
| dimethoxyphosphoryloxy | CNC(=O)COP(=O)(OC)OC | CNC(=O)[CH-]OP(=O)(OC)OC | 1545.5 |
| methoxymethyl | CNC(=O)CCOC | CNC(=O)[CH-]COC | 1551.0 |
| phenoxy | CNC(=O)COc1ccccc1 | CNC(=O)[CH-]Oc1ccccc1 | 1553.7 |
| benzyl | CNC(=O)CCc1ccccc1 | CNC(=O)[CH-]Cc1ccccc1 | 1555.7 |
| cyclobutyl | CNC(=O)CC1CCC1 | CNC(=O)[CH-]C1CCC1 | 1563.4 |
| tert-butyl | CNC(=O)CC(C)(C)C | CNC(=O)[CH-]C(C)(C)C | 1566.3 |
| cyclopropyl | CNC(=O)CC1CC1 | CNC(=O)[CH-]C1CC1 | 1571.6 |
| ethyl | CCCC(=O)NC | CC[CH-]C(=O)NC | 1577.4 |
| dimethylamino | CNC(=O)CN(C)C | CNC(=O)[CH-]N(C)C | 1578.0 |
| amino | CNC(=O)CN | CNC(=O)[CH-]N | 1583.9 |
| methoxy | CNC(=O)COC | CNC(=O)[CH-]OC | 1585.5 |